# Conformers, calculated (gas phase, atoms numbered as in the SMILES, hydrogens last, machine-learned potential, ±0.1 kcal/mol)

## N#CCOc1cccc(F)c1

conformer  shape                                energy above the lowest (kcal/mol)
1          C2-C3-O4-C5 74°; C3-O4-C5-C6 -7°     0.00
2          C2-C3-O4-C5 -180°; C3-O4-C5-C6 180°  0.78

## N#CCOc1cccc(O)c1

conformer  shape                                                  energy above the lowest (kcal/mol)
1          C2-C3-O4-C5 74°; C3-O4-C5-C6 -5°; C8-C9-O10-H17 -1°    0.00
2          C2-C3-O4-C5 75°; C3-O4-C5-C6 -7°; C8-C9-O10-H17 -179°  0.01
3          C2-C3-O4-C5 74°; C3-O4-C5-C6 176°; C8-C9-O10-H17 1°    0.01
4          C2-C3-O4-C5 179°; C3-O4-C5-C6 -179°; C8-C9-O10-H17 0°  0.49
5          C2-C3-O4-C5 -180°; C3-O4-C5-C6 0°; C8-C9-O10-H17 180°  0.56